## Deprotonation enthalpies, computed (gas phase, 298.15 K, ±0.5 kcal/mol)

### CSCC=CC(=O)CO

ion formed: atom, deprotonation enthalpy (kcal/mol)
- CSCC=CC(=O)[CH-]O: C, 348.8
- CSCC=CC(=O)C[O-]: O, 363.5

### Cc1ccc(CC(=O)CCO)cc1

- Cc1ccc([CH-]C(=O)CCO)cc1: C, 347.6
- Cc1ccc(CC(=O)[CH-]CO)cc1: C, 354.7
- Cc1ccc(CC(=O)CC[O-])cc1: O, 362.4